Proton affinities, computed (gas phase, 298.15 K, machine-learned potential, ±2 kJ/mol):

CC(=O)CNCc1ccccc1

| ion formed | atom | proton affinity (kJ/mol) |
| --- | --- | --- |
| CC(=O)C[NH2+]Cc1ccccc1 | N | 957 |

CON1CCC(Br)C1

| ion formed | atom | proton affinity (kJ/mol) |
| --- | --- | --- |
| CO[NH+]1CCC(Br)C1 | N | 916 |
| C[OH+]N1CCC(Br)C1 | O | 828 |

CNC(=O)CC(=O)O

| ion formed | atom | proton affinity (kJ/mol) |
| --- | --- | --- |
| CNC(=[OH+])CC(=O)O | O | 902 |

CCCOC(=O)NCF

| ion formed | atom | proton affinity (kJ/mol) |
| --- | --- | --- |
| CCCOC(=[OH+])NCF | O | 847 |
| CCC[OH+]C(=O)NCF | O | 762 |

O=C(Nc1nc(CO)[nH]c1Cl)NC1CCc2ccccc2C1

| ion formed | atom | proton affinity (kJ/mol) |
| --- | --- | --- |
| O=C(Nc1[nH+]c(CO)[nH]c1Cl)NC1CCc2ccccc2C1 | N | 969 |
| OCc1nc(NC(=[OH+])NC2CCc3ccccc3C2)c(Cl)[nH]1 | O | 960 |

CCNC(=O)c1cccc(OC)c1

| ion formed | atom | proton affinity (kJ/mol) |
| --- | --- | --- |
| CCNC(=[OH+])c1cccc(OC)c1 | O | 923 |
| CCNC(=O)c1cccc([OH+]C)c1 | O | 786 |